# Electron affinities of radicals (calculated, isolated molecules, 298.15 K, ±2 kJ/mol)

| radical | anion | electron affinity (kJ/mol) |
| --- | --- | --- |
| CC(=O)OCC=CC[NH] | CC(=O)OCC=CC[NH-] | 103 |
| CS(=O)(=O)c1cocc1C[NH] | CS(=O)(=O)c1cocc1C[NH-] | 156 |
| O=C([CH]O)CCCO | O=C([CH-]O)CCCO | 188 |
| [CH2]C(=O)OCC=CCN | [CH2-]C(=O)OCC=CCN | 189 |
| [CH2]C(=O)c1nnc[nH]1 | [CH2-]C(=O)c1nnc[nH]1 | 240 |
| [CH2]S(=O)(=O)c1cocc1CN | [CH2-]S(=O)(=O)c1cocc1CN | 244 |
| O=C([CH]CCO)CO | O=C([CH-]CCO)CO | 249 |
| [CH2]S(=O)(=O)CN=Cc1ccc([N+](=O)[O-])cc1 | [CH2-]S(=O)(=O)CN=Cc1ccc([N+](=O)[O-])cc1 | 257 |
| [CH2]S(=O)(=O)c1ccncc1Cc1ccccc1 | [CH2-]S(=O)(=O)c1ccncc1Cc1ccccc1 | 261 |
| CS(=O)(=O)[CH]N=Cc1ccc([N+](=O)[O-])cc1 | CS(=O)(=O)[CH-]N=Cc1ccc([N+](=O)[O-])cc1 | 282 |
| [O]CCCC(=O)CO | O=C(CO)CCC[O-] | 287 |
| [O]CC(=O)CCCO | O=C(C[O-])CCCO | 287 |
| CSC[N]C(=O)c1cccc(Cl)c1 | CSC[N-]C(=O)c1cccc(Cl)c1 | 321 |
| CC(=O)C1=NN=C[N]1 | CC(=O)c1nnc[n-]1 | 382 |